# Effects of one substituent, calculated (isolated molecules, 298.15 K, machine-learned potential, ±0.02 eV)

## Bond dissociation enthalpy

substituent: molecule | product | bond dissociation enthalpy (eV)
nitro: O=C(CBr)OC[N+](=O)[O-] | O=[C]CBr + [O]C[N+](=O)[O-] | 4.167
hydroxy: O=C(CBr)OCO | O=[C]CBr + [O]CO | 4.191
phenyl: O=C(CBr)OCc1ccccc1 | O=[C]CBr + [O]Cc1ccccc1 | 4.244
H: COC(=O)CBr | C[O] + O=[C]CBr | 4.249
aminomethyl: NCCOC(=O)CBr | NCC[O] + O=[C]CBr | 4.251
ethyl: CCCOC(=O)CBr | CCC[O] + O=[C]CBr | 4.263
benzyl: O=C(CBr)OCCc1ccccc1 | O=[C]CBr + [O]CCc1ccccc1 | 4.264
methoxycarbonyl: COC(=O)COC(=O)CBr | COC(=O)C[O] + O=[C]CBr | 4.316

substituent: molecule | product | bond dissociation enthalpy (eV)
carboxy: CC(=O)OC(=O)CCC(=O)C(=O)O | CC(=O)OC(=O)C[CH]C(=O)C(=O)O + [H] | 4.039
cyano: CC(=O)OC(=O)CCC(=O)C#N | CC(=O)OC(=O)C[CH]C(=O)C#N + [H] | 4.042
H: CC(=O)OC(=O)CCC=O | CC(=O)OC(=O)C[CH]C=O + [H] | 4.049
difluoromethyl: CC(=O)OC(=O)CCC(=O)C(F)F | CC(=O)OC(=O)C[CH]C(=O)C(F)F + [H] | 4.073
methylsulfonyl: CC(=O)OC(=O)CCC(=O)S(C)(=O)=O | CC(=O)OC(=O)C[CH]C(=O)S(C)(=O)=O + [H] | 4.079
4-cyanophenyl: CC(=O)OC(=O)CCC(=O)c1ccc(C#N)cc1 | CC(=O)OC(=O)C[CH]C(=O)c1ccc(C#N)cc1 + [H] | 4.105
tert-butyl: CC(=O)OC(=O)CCC(=O)C(C)(C)C | CC(=O)OC(=O)C[CH]C(=O)C(C)(C)C + [H] | 4.114
allyl: C=CCC(=O)CCC(=O)OC(C)=O | C=CCC(=O)[CH]CC(=O)OC(C)=O + [H] | 4.116

## Loss of water

substituent: molecule | product | reaction enthalpy (eV)
cyclobutyl: OCCCC1CCC1 | C=CCC1CCC1 + O | 0.349
cyclopropyl: OCCCC1CC1 | C=CCC1CC1 + O | 0.361
4-aminophenyl: Nc1ccc(CCCO)cc1 | C=CCc1ccc(N)cc1 + O | 0.388
acetamido: CC(=O)NCCCO | C=CCNC(C)=O + O | 0.451
2-oxopropyl: CC(=O)CCCCO | C=CCCC(C)=O + O | 0.454
oxiranyl: OCCCC1CO1 | C=CCC1CO1 + O | 0.464
methoxy: COCCCO | C=CCOC + O | 0.492
dimethylamino: CN(C)CCCO | C=CCN(C)C + O | 0.496